## Conformers (calculated, isolated molecules, atoms numbered as in the SMILES, hydrogens last, ±0.004 eV)

### CC/N=C\C=C\CF

conformer	shape	relative energy (eV)
1	C1-C2-N3-C4 -91°; N3-C4-C5-C6 -179°; C5-C6-C7-F8 0°	0.000
2	C1-C2-N3-C4 -180°; N3-C4-C5-C6 180°; C5-C6-C7-F8 0°	0.003
3	C1-C2-N3-C4 -91°; N3-C4-C5-C6 -179°; C5-C6-C7-F8 126°	0.026
4	C1-C2-N3-C4 -180°; N3-C4-C5-C6 -179°; C5-C6-C7-F8 126°	0.030
5	C1-C2-N3-C4 109°; N3-C4-C5-C6 -47°; C5-C6-C7-F8 -1°	0.155

### CC(=O)N[C@@H]1CO[C@H](C2CC2)C1

conformer	shape	relative energy (eV)
1	C1-C2-N4-C5 175°; C2-N4-C5-C6 -80°; O7-C8-C9-C10 81°	0.000
2	C1-C2-N4-C5 178°; C2-N4-C5-C6 -81°; O7-C8-C9-C10 -37°	0.036
3	C1-C2-N4-C5 -177°; C2-N4-C5-C6 -156°; O7-C8-C9-C10 152°	0.045
4	C1-C2-N4-C5 -175°; C2-N4-C5-C6 -161°; O7-C8-C9-C10 -40°	0.045
5	C1-C2-N4-C5 180°; C2-N4-C5-C6 -78°; O7-C8-C9-C10 83°	0.053

### CN(C)C=C=CS

conformer	shape	relative energy (eV)
1	C1-N2-C4-C5 -8°; C5-C6-S7-H16 -2°	0.000
2	C1-N2-C4-C5 142°; C5-C6-S7-H16 179°	0.023
3	C1-N2-C4-C5 -145°; C5-C6-S7-H16 172°	0.029